**Enthalpies of isomers (computed, isolated molecules, 298.15 K)**

C6H13BO3 (±0.5 kcal/mol):

| isomer | ΔH relative to the lowest isomer listed (kcal/mol) |
| --- | --- |
| CC(=O)CCCCB(O)O | 0.0 |
| CC(C)[C@@H](C=O)CB(O)O | 4.8 |
| C[C@@H]1CC[C@@H](B(O)O)CO1 | 9.5 |
| OB(O)C[C@@H]1CCCOC1 | 11.5 |
| CC(C)[C@@H](O)/C=C\B(O)O | 14.6 |
| C=CCC[C@@H](CO)B(O)O | 21.0 |
| OC[C@@H](CB(O)O)C1CC1 | 25.7 |
| OB(O)COCC1CCC1 | 33.5 |

C7H15NO (±0.4 kcal/mol):

| isomer | ΔH relative to the lowest isomer listed (kcal/mol) |
| --- | --- |
| CC(C)[C@@H]1CO[C@H](N)C1 | 0.0 |
| CC(C)[C@@H]1C[C@@H](N)CO1 | 4.7 |
| CC(C)[C@@H]1CCOCN1 | 5.5 |
| CC[C@@H]1C[C@H](CN)CO1 | 6.9 |
| OC[C@@H]1CCCNCC1 | 10.0 |
| CN[C@@H]1CCCCCO1 | 11.0 |

C5H6O3 (±0.18 kcal/mol):

| isomer | ΔH relative to the lowest isomer listed (kcal/mol) |
| --- | --- |
| CC(=O)[C@@H]1O[C@H]1C=O | 0.0 |
| CC(=O)[C@@H]1O[C@@H]1C=O | 2.5 |